## Geometry of C#C[C@]1(C)CCC[C@](O)(C(F)(F)P(C)C)C1, C12H19F2OP, calculated (isolated molecules, Å, at the energy minimum)

35
C#C[C@]1(C)CCC[C@](O)(C(F)(F)P(C)C)C1
H 1.6181 -2.1462 1.7196
H 3.2596 -1.8274 -1.5865
C 1.3092 -3.2998 -0.5814
C -1.5312 0.6114 0.2196
H 1.0817 -5.5391 -0.8583
H 2.4667 -0.2454 -1.4745
H 0.6834 1.4883 1.6203
H -0.4165 -1.3467 -1.3788
H -2.1355 4.2931 -0.5560
F -2.1365 -0.2381 1.1092
H 2.6871 0.4805 0.5775
H 0.1290 0.9131 -1.7346
H -0.6420 3.4365 -0.9572
H 1.7968 -1.5049 -2.5161
C 0.0287 -1.2479 -0.3868
H 0.1489 -0.0938 2.1715
F -2.1477 0.3733 -0.9906
C 1.4511 -1.8483 -0.4043
H -2.2058 2.8333 -1.5601
H -0.5821 -1.8444 0.2918
C 2.1404 -1.5784 0.9451
H 2.6068 0.0462 2.2717
C -0.0528 0.2122 0.0703
C 2.2989 -1.3142 -1.5676
C 1.1883 -4.4910 -0.7291
H -4.1309 3.1830 1.0535
O 0.5220 1.1055 -0.8783
C -1.6954 3.3098 -0.7243
P -1.8847 2.3582 0.8313
H -4.1037 1.8290 -0.0946
C 0.6934 0.4257 1.3802
H -4.0157 1.5285 1.6550
H 3.1619 -1.9589 0.9027
C 2.1211 -0.1000 1.3066
C -3.7126 2.1970 0.8530

Rotational constants (GHz): 0.966, 0.290, 0.274